Conformers, calculated (isolated molecules, atoms numbered as in the SMILES, hydrogens last, from a machine-learned potential, ±0.4 kJ/mol):

OCC[C@H]1CCC[C@H]2COC[C@]12CO[C@@H]1C[C@H]2CCC[C@@H]21

| conformer | shape | relative energy (kJ/mol) |
| --- | --- | --- |
| 1 | H22-O1-C2-C3 -178°; O1-C2-C3-C4 -56°; C2-C3-C4-C5 174°; C11-C12-C13-O14 -59°; C12-C13-O14-C15 174°; C3 on C4 equatorial; C9 on C8 equatorial; C11 on C12 equatorial; C13 on C12 axial | 0.00 |
| 2 | H22-O1-C2-C3 64°; O1-C2-C3-C4 60°; C2-C3-C4-C5 72°; C11-C12-C13-O14 -62°; C12-C13-O14-C15 162°; C3 on C4 equatorial; C9 on C8 equatorial; C11 on C12 equatorial; C13 on C12 axial | 3.26 |
| 3 | H22-O1-C2-C3 64°; O1-C2-C3-C4 59°; C2-C3-C4-C5 68°; C11-C12-C13-O14 176°; C12-C13-O14-C15 178°; C3 on C4 equatorial; C9 on C8 equatorial; C11 on C12 equatorial; C13 on C12 axial | 5.80 |
| 4 | H22-O1-C2-C3 57°; O1-C2-C3-C4 -176°; C2-C3-C4-C5 170°; C11-C12-C13-O14 179°; C12-C13-O14-C15 -178°; C3 on C4 equatorial; C9 on C8 equatorial; C11 on C12 equatorial; C13 on C12 axial | 6.41 |
| 5 | H22-O1-C2-C3 -64°; O1-C2-C3-C4 63°; C2-C3-C4-C5 65°; C11-C12-C13-O14 -57°; C12-C13-O14-C15 127°; C3 on C4 equatorial; C9 on C8 equatorial; C11 on C12 equatorial; C13 on C12 axial | 9.54 |

COC(=O)C1=C[C@H](N)C1

| conformer | shape | relative energy (kJ/mol) |
| --- | --- | --- |
| 1 | C1-O2-C3-O4 0°; O2-C3-C5-C6 4°; C6-C7-N8-H15 -174° | 0.00 |
| 2 | C1-O2-C3-O4 0°; O2-C3-C5-C6 -1°; C6-C7-N8-H15 76° | 1.17 |
| 3 | C1-O2-C3-O4 0°; O2-C3-C5-C6 180°; C6-C7-N8-H15 69° | 6.48 |

CS(=O)(=O)Cc1nsnc1Nc1cnc(OCC2CCC2)cc1F

| conformer | shape | relative energy (kJ/mol) |
| --- | --- | --- |
| 1 | C1-S2-C5-C6 57°; S2-C5-C6-N7 -107°; N9-C10-N11-C12 -2°; C10-N11-C12-C13 -14°; N14-C15-O16-C17 1°; hydrogen bond N11-H···O4 2.02 Å | 0.00 |
| 2 | C1-S2-C5-C6 59°; S2-C5-C6-N7 -105°; N9-C10-N11-C12 0°; C10-N11-C12-C13 119°; N14-C15-O16-C17 -1°; hydrogen bond N11-H···O3 2.02 Å | 0.39 |
| 3 | C1-S2-C5-C6 -54°; S2-C5-C6-N7 107°; N9-C10-N11-C12 -8°; C10-N11-C12-C13 112°; N14-C15-O16-C17 0°; hydrogen bond N11-H···O4 2.00 Å | 5.34 |
| 4 | C1-S2-C5-C6 178°; S2-C5-C6-N7 -109°; N9-C10-N11-C12 -2°; C10-N11-C12-C13 -17°; N14-C15-O16-C17 -2°; hydrogen bond N11-H···O4 1.97 Å | 9.46 |